Calculated conformers (gas phase, atoms numbered as in the SMILES, hydrogens last, machine-learned potential, ±0.1 kcal/mol):

**N#CN1CCC[C@H](CO[C@H]2CC[C@H]3CC[C@@H]3C2)C1**

{"conformer": "1", "shape": "C6-C7-C8-O9 56°; C7-C8-O9-C10 177°; C8-O9-C10-C11 156°; O9 on C10 axial; C14 on C13 equatorial; C15 on C16 equatorial", "energy_above_the_lowest_kcal_per_mol": 0.00}
{"conformer": "2", "shape": "C6-C7-C8-O9 -61°; C7-C8-O9-C10 -170°; C8-O9-C10-C11 170°; O9 on C10 axial; C14 on C13 equatorial; C15 on C16 equatorial", "energy_above_the_lowest_kcal_per_mol": 0.69}
{"conformer": "3", "shape": "C6-C7-C8-O9 -180°; C7-C8-O9-C10 -63°; C8-O9-C10-C11 176°; O9 on C10 axial; C14 on C13 equatorial; C15 on C16 equatorial", "energy_above_the_lowest_kcal_per_mol": 1.50}
{"conformer": "4", "shape": "C6-C7-C8-O9 174°; C7-C8-O9-C10 166°; C8-O9-C10-C11 167°", "energy_above_the_lowest_kcal_per_mol": 3.28}

**N#CN1CCC[C@H](CO[C@H]2CC[C@@H]3CC[C@H]3C2)C1**

{"conformer": "1", "shape": "C6-C7-C8-O9 56°; C7-C8-O9-C10 -180°; C8-O9-C10-C11 159°; O9 on C10 equatorial; C14 on C13 equatorial; C15 on C16 equatorial", "energy_above_the_lowest_kcal_per_mol": 0.00}
{"conformer": "2", "shape": "C6-C7-C8-O9 56°; C7-C8-O9-C10 -177°; C8-O9-C10-C11 -66°; O9 on C10 equatorial; C14 on C13 equatorial; C15 on C16 equatorial", "energy_above_the_lowest_kcal_per_mol": 1.71}
{"conformer": "3", "shape": "C6-C7-C8-O9 -58°; C7-C8-O9-C10 -103°; C8-O9-C10-C11 156°; O9 on C10 equatorial; C14 on C13 equatorial; C15 on C16 equatorial", "energy_above_the_lowest_kcal_per_mol": 1.81}
{"conformer": "4", "shape": "C6-C7-C8-O9 -179°; C7-C8-O9-C10 168°; C8-O9-C10-C11 160°", "energy_above_the_lowest_kcal_per_mol": 1.97}
{"conformer": "5", "shape": "C6-C7-C8-O9 -59°; C7-C8-O9-C10 -178°; C8-O9-C10-C11 80°; O9 on C10 equatorial; C14 on C13 equatorial; C15 on C16 equatorial", "energy_above_the_lowest_kcal_per_mol": 2.65}

**N#CN1CCC[C@H](CO[C@@H]2CC[C@H]3CC[C@H]3C2)C1**

{"conformer": "1", "shape": "C6-C7-C8-O9 62°; C7-C8-O9-C10 -170°; C8-O9-C10-C11 -65°", "energy_above_the_lowest_kcal_per_mol": 0.00}
{"conformer": "2", "shape": "C6-C7-C8-O9 -63°; C7-C8-O9-C10 -177°; C8-O9-C10-C11 -67°", "energy_above_the_lowest_kcal_per_mol": 1.90}
{"conformer": "3", "shape": "C6-C7-C8-O9 -175°; C7-C8-O9-C10 -106°; C8-O9-C10-C11 -168°", "energy_above_the_lowest_kcal_per_mol": 1.91}
{"conformer": "4", "shape": "C6-C7-C8-O9 -62°; C7-C8-O9-C10 175°; C8-O9-C10-C11 -158°", "energy_above_the_lowest_kcal_per_mol": 1.96}
{"conformer": "5", "shape": "C6-C7-C8-O9 -172°; C7-C8-O9-C10 -66°; C8-O9-C10-C11 -62°", "energy_above_the_lowest_kcal_per_mol": 2.89}